Computed geometry (isolated molecules, Å, at the energy minimum)

17
C4H9N3O
H -2.747 0.670 -0.760
O 0.537 1.184 -0.876
H 1.538 -1.047 0.181
C -0.099 0.331 0.060
C 0.939 -0.433 0.857
H -0.698 0.929 0.758
H 0.455 -1.074 1.597
H -1.437 -1.325 -0.010
C -1.003 -0.608 -0.710
N 3.691 -0.243 2.682
H -2.729 -0.567 -2.015
H -0.386 -1.172 -1.413
C -2.106 0.128 -1.455
N 1.793 0.566 1.530
H 1.166 1.724 -0.388
H -1.681 0.848 -2.152
N 2.768 0.089 2.113

Structure: CC[C@H](O)CN=[N+]=[N-]

20
C4H11O4P
C 0.743 0.480 1.661
H 1.138 0.127 3.759
O -0.514 -1.432 -2.338
O -2.250 0.392 -1.778
H 1.785 0.687 1.408
H -0.371 -0.577 3.184
P -0.756 0.000 -2.129
C 0.667 -0.375 2.917
H 1.165 -1.329 2.759
H 0.251 1.440 1.828
O 0.798 -1.393 0.219
H -0.288 1.704 -0.550
H -2.890 -0.169 -2.225
C 0.095 -0.191 0.465
C 0.138 0.724 -0.767
H 0.074 0.375 -4.053
H -0.953 -0.410 0.710
O -0.437 0.880 -3.414
H 1.176 0.856 -1.074
H 0.431 -1.792 -0.582

Structure: CC[C@H](O)CP(=O)(O)O

23
C6H15NO
H 0.818 1.234 -1.508
H -0.784 1.298 2.202
H 1.088 0.444 0.731
H -1.714 1.754 0.791
H -1.663 -0.593 -0.024
H 1.738 -0.151 -3.204
H 2.713 -1.776 -1.733
C -2.804 0.557 2.215
C 2.297 -0.837 -1.356
H -3.566 0.218 1.512
C 0.348 0.112 -0.013
O 0.063 1.178 -0.904
C -1.525 0.936 1.485
C -0.937 -0.236 0.713
H 2.971 -0.477 -0.576
H -3.213 1.401 2.769
C 0.925 -1.091 -0.749
H -2.626 -0.253 2.924
N 2.227 0.204 -2.392
H -0.738 -1.065 1.400
H 0.222 -1.391 -1.533
H 3.154 0.462 -2.700
H 1.007 -1.927 -0.051

Structure: CCC[C@H](O)CCN

24
C7H14O3
C -0.856 2.608 3.535
H 1.431 -3.369 -3.332
C 0.943 -2.051 -1.679
O -1.413 3.220 1.272
H 0.711 0.066 -1.995
H -1.360 1.777 4.025
H 0.127 1.800 -0.278
H -0.093 -2.507 -3.523
H -0.511 -1.037 1.684
H 1.284 -0.278 0.403
C 0.247 -0.336 0.048
H -1.443 0.994 -0.082
C -0.406 1.011 0.251
C 0.930 -2.419 -3.155
H -0.804 -0.795 -1.745
O -0.369 1.273 1.665
H 1.432 -1.658 -3.753
C 0.236 -0.729 -1.414
H 0.184 2.598 3.853
H 1.974 -1.982 -1.323
H -1.324 3.545 3.813
O -0.450 -1.337 0.774
C -0.929 2.438 2.047
H 0.461 -2.832 -1.092

Structure: CCC[C@H](O)COC(C)=O